Reaction energies (computed, gas phase, 298.15 K, ±3 kJ/mol):

reaction	reaction enthalpy (kJ/mol)
C=CCCC(C#N)C#N + [H][H] ⇌ CCCCC(C#N)C#N	-123.9
C=CCCC(C#N)C#N + ClCl ⇌ C=CCCC(Cl)(C#N)C#N + Cl	-81.9
C=CCCC(C#N)C(C)(C)C + Cl ⇌ CC(C)(C)C(C#N)CCCCCl	-57.4
C=CCCC(C#N)C(C)(C)C + O ⇌ CC(O)CCC(C#N)C(C)(C)C	-52.2
C=CCCC(C#N)C1CC1 + Br ⇌ N#CC(CCCCBr)C1CC1	-66.9
C=CCCC(C#N)C1CC1 + C=CC=C ⇌ N#CC(CCC1CC=CCC1)C1CC1	-162.9